# Computed reaction energies (gas phase, 298.15 K, ±0.7 kcal/mol)

reaction	type	reaction enthalpy (kcal/mol)
CC(c1nnsn1)c1nnns1 + ClCl → CC(Cl)(c1nnsn1)c1nnns1 + Cl	chlorination of a saturated carbon	-25.1
CC(c1nnsn1)c1nnns1 + ClCl → ClCC(c1nnsn1)c1nnns1 + Cl	chlorination of a saturated carbon	-26.8
CC(c1nnsn1)c1nnns1 + C → C(c1nnsn1)c1nnns1 + CC	exchange of groups with methane	4.8
CC(=O)OCC(S)C(=O)NCS + O → CC(=O)OCC(S)C(=O)O + NCS	hydrolysis of the C(=O)-N bond	8.5
CC(=O)OCC(S)C(=O)NCS + C → CC(=O)NCS + CC(=O)OCCS	exchange of groups with methane	5.2
CC(=O)OCC(S)C(=O)NCS + ClCl → O=C(CCl)OCC(S)C(=O)NCS + Cl	chlorination of a saturated carbon	-20.8
CC(=O)OCC(S)C(=O)NCS + ClCl → CC(=O)OC(Cl)C(S)C(=O)NCS + Cl	chlorination of a saturated carbon	-26.6
c1ccc(OCC2CC2)cc1 + O[N+](=O)[O-] → O=[N+]([O-])c1ccccc1OCC1CC1 + O	nitration of the aromatic ring with nitric acid	-25.3
c1ccc(OCC2CC2)cc1 + C → CC1CC1 + COc1ccccc1	exchange of groups with methane	5.6
c1ccc(OCC2CC2)cc1 + ClCl → ClC1CC1COc1ccccc1 + Cl	chlorination of a saturated carbon	-27.9
c1ccc(OCC2CC2)cc1 + [H][H] → CC(C)COc1ccccc1	opening of the three-membered ring with hydrogen	-38.4
Oc1cnc(S)cn1 + ClCl → Oc1ncc(S)nc1Cl + Cl	chlorination of the aromatic ring	-28.4
Oc1cnc(S)cn1 + ClCl → Oc1cnc(S)c(Cl)n1 + Cl	chlorination of the aromatic ring	-29.8
Oc1cnc(S)cn1 + O[N+](=O)[O-] → O=[N+]([O-])c1nc(O)cnc1S + O	nitration of the aromatic ring with nitric acid	-25.3
Oc1cnc(S)cn1 + O[N+](=O)[O-] → O=[N+]([O-])c1nc(S)cnc1O + O	nitration of the aromatic ring with nitric acid	-26.3
CC(=O)ON1CCC(C#N)CC1 + C → CC + N#CC1CCN(OC=O)CC1	exchange of groups with methane	10.0
CC(=O)ON1CCC(C#N)CC1 + ClCl → N#CC1CCN(OC(=O)CCl)CC1 + Cl	chlorination of a saturated carbon	-22.0
CC(=O)ON1CCC(C#N)CC1 + O → CC(=O)ON1CCC(C(N)=O)CC1	addition of water to the C≡N bond	-16.6
CC(=O)ON1CCC(C#N)CC1 + ClCl → CC(=O)ON1CCC(C#N)C(Cl)C1 + Cl	chlorination of a saturated carbon	-27.3